Calculated reaction enthalpies from bond strengths (isolated molecules, 298.15 K, bond dissociation enthalpies in kcal/mol, ±0.5 kcal/mol)

OCCC1CCC1 + F → FCCC1CCC1 + O: ΔH -1.4 kcal/mol
  broken: C-O in OCCC1CCC1 94.1, F-H in F 136.3
  formed: C-F in FCCC1CCC1 113.2, O-H in O 118.6

OCCCC1CO1 + Br → OCCBr + CC1CO1: ΔH 4.7 kcal/mol
  broken: C-C in OCCCC1CO1 89.6, Br-H in Br 87.2
  formed: C-Br in OCCBr 72.4, C-H in CC1CO1 99.7